Enthalpies of isomers (computed, gas phase, 298.15 K, ±0.9 kJ/mol)

C11H19N

| isomer | enthalpy above the lowest of these (kJ/mol) |
| --- | --- |
| C1C[C@@H]2CC[C@]23CCCN[C@H]3C1 | 124 |
| C1C[C@@H]2CC[C@]23CCCN[C@@H]3C1 | 38 |
| C1C[C@@H]2CC[C@@]23CCCN[C@@H]3C1 | 0 |
| C1C[C@@H]2CC[C@@]23CCCN[C@H]3C1 | 0 |

C14H18ClN5O3S

| isomer | enthalpy above the lowest of these (kJ/mol) |
| --- | --- |
| CC(C)[C@@H]1Nc2c[nH]nc2[C@H]1S(=O)(=O)Nc1ccc(NO)c(Cl)c1 | 1 |
| CC(C)[C@@H]1Nc2c[nH]nc2[C@@H]1S(=O)(=O)Nc1ccc(NO)c(Cl)c1 | 0 |

C6H7NO4

| isomer | enthalpy above the lowest of these (kJ/mol) |
| --- | --- |
| O=C(O)C/C=C\C=C/[N+](=O)[O-] | 18 |
| O=C(O)C/C=C/C=C\[N+](=O)[O-] | 8 |
| O=C(O)C/C=C\C=C\[N+](=O)[O-] | 5 |
| O=C(O)C/C=C/C=C/[N+](=O)[O-] | 0 |

C5H7FOS

| isomer | enthalpy above the lowest of these (kJ/mol) |
| --- | --- |
| C=C[C@@H](F)O/C=C/S | 8 |
| C=C[C@@H](F)O/C=C\S | 0 |